# Computed bond dissociation enthalpies (isolated molecules, 298.15 K, some bonds left out, machine-learned potential, ±0.7 kcal/mol)

## CC(=O)NC1CCC(B(O)O)N(C#N)C1C(N)=O

bond,radicals formed,bond dissociation enthalpy (kcal/mol)
C-H,CC(=O)NC1CC[C](B(O)O)N(C#N)C1C(N)=O + [H],85.3
C-C,[CH3] + N#CN1C(B(O)O)CCC(N[C]=O)C1C(N)=O,88.9
C-H,CC(=O)N[C]1CCC(B(O)O)N(C#N)C1C(N)=O + [H],91.0
C-H,CC(=O)NC1CCC(B(O)O)N(C#N)[C]1C(N)=O + [H],93.8
C-B,CC(=O)NC1CC[CH]N(C#N)C1C(N)=O + O[B]O,95.2
C-N,CC([NH])=O + N#CN1C(B(O)O)CC[CH]C1C(N)=O,96.7
C-N,C[C]=O + N#CN1C(B(O)O)CCC([NH])C1C(N)=O,97.4
C-H,[CH2]C(=O)NC1CCC(B(O)O)N(C#N)C1C(N)=O + [H],98.7
C-H,CC(=O)NC1C[CH]C(B(O)O)N(C#N)C1C(N)=O + [H],100.2
C-H,CC(=O)NC1[CH]CC(B(O)O)N(C#N)C1C(N)=O + [H],100.6
C-N,CC(=O)NC1CCC(B(O)O)[N]C1C(N)=O + [C]#N,104.2
N-H,CC(=O)[N]C1CCC(B(O)O)N(C#N)C1C(N)=O + [H],107.9
N-H,CC(=O)NC1CCC(B(O)O)N(C#N)C1C([NH])=O + [H],113.6
O-H,CC(=O)NC1CCC(B([O])O)N(C#N)C1C(N)=O + [H],114.7
B-O,CC(=O)NC1CCC([B]O)N(C#N)C1C(N)=O + [OH],147.6

## CC(=O)NC1CCC(F)(C#Cc2cccnc2)CC1(N)C(F)F

bond,radicals formed,bond dissociation enthalpy (kcal/mol)
C-C,[CH3] + NC1(C(F)F)CC(F)(C#Cc2cccnc2)CCC1N[C]=O,88.8
C-C,CC(=O)NC1CCC(F)(C#Cc2cccnc2)C[C]1N + F[CH]F,88.9
C-N,CC(=O)NC1CCC(F)(C#Cc2cccnc2)C[C]1C(F)F + [NH2],90.7
C-N,CC([NH])=O + NC1(C(F)F)[CH]CCC(F)(C#Cc2cccnc2)C1,97.7
C-N,C[C]=O + [NH]C1CCC(F)(C#Cc2cccnc2)CC1(N)C(F)F,98.1
C-F,CC(=O)NC1CC[C](C#Cc2cccnc2)CC1(N)C(F)F + [F],98.5
C-H,CC(=O)NC1[CH]CC(F)(C#Cc2cccnc2)CC1(N)C(F)F + [H],100.6
C-H,[CH2]C(=O)NC1CCC(F)(C#Cc2cccnc2)CC1(N)C(F)F + [H],100.7
C-H,CC(=O)NC1CCC(F)(C#Cc2cccnc2)[CH]C1(N)C(F)F + [H],100.9
C-H,CC(=O)NC1C[CH]C(F)(C#Cc2cccnc2)CC1(N)C(F)F + [H],101.0
C-H,CC(=O)NC1CCC(F)(C#Cc2cccnc2)CC1(N)[C](F)F + [H],102.7
N-H,CC(=O)NC1CCC(F)(C#Cc2cccnc2)CC1([NH])C(F)F + [H],103.2
C-H,CC(=O)NC1CCC(F)(C#Cc2cc[c]nc2)CC1(N)C(F)F + [H],107.8
C-H,CC(=O)NC1CCC(F)(C#Cc2[c]nccc2)CC1(N)C(F)F + [H],108.2
N-H,CC(=O)[N]C1CCC(F)(C#Cc2cccnc2)CC1(N)C(F)F + [H],110.1
C-H,CC(=O)NC1CCC(F)(C#Cc2[c]ccnc2)CC1(N)C(F)F + [H],113.3
C-H,CC(=O)NC1CCC(F)(C#Cc2c[c]cnc2)CC1(N)C(F)F + [H],113.3
C-F,CC(=O)NC1CCC(F)(C#Cc2cccnc2)CC1(N)[CH]F + [F],121.6
C-C,CC(=O)NC1CC[C](F)CC1(N)C(F)F + [C]#Cc1cccnc1,121.7
C-C,[C]#CC1(F)CCC(NC(C)=O)C(N)(C(F)F)C1 + [c]1cccnc1,140.6

## CC(=O)NC1CCC(N=Cc2n[nH]c3cnncc23)C1

bond,radicals formed,bond dissociation enthalpy (kcal/mol)
C-N,CC(=O)NC1C[CH]CC1 + [N]=Cc1n[nH]c2cnncc12,77.1
C-H,CC(=O)NC1CC[C](N=Cc2n[nH]c3cnncc23)C1 + [H],78.0
C-C,[CH3] + O=[C]NC1CCC(N=Cc2n[nH]c3cnncc23)C1,88.4
C-H,CC(=O)N[C]1CCC(N=Cc2n[nH]c3cnncc23)C1 + [H],91.5
C-N,CC([NH])=O + [CH]1CCC(N=Cc2n[nH]c3cnncc23)C1,93.3
C-N,C[C]=O + [NH]C1CCC(N=Cc2n[nH]c3cnncc23)C1,96.4
C-H,CC(=O)NC1[CH]CC(N=Cc2n[nH]c3cnncc23)C1 + [H],97.0
C-H,CC(=O)NC1C[CH]C(N=Cc2n[nH]c3cnncc23)C1 + [H],97.8
C-H,CC(=O)NC1[CH]C(N=Cc2n[nH]c3cnncc23)CC1 + [H],98.1
C-H,CC(=O)NC1CCC(N=[C]c2n[nH]c3cnncc23)C1 + [H],98.7
C-H,[CH2]C(=O)NC1CCC(N=Cc2n[nH]c3cnncc23)C1 + [H],98.8
N-H,CC(=O)NC1CCC(N=CC2=N[N]c3cnncc32)C1 + [H],99.9
N-H,CC(=O)[N]C1CCC(N=Cc2n[nH]c3cnncc23)C1 + [H],107.0
C-H,CC(=O)NC1CCC(N=Cc2n[nH]c3[c]nncc23)C1 + [H],107.5
C-H,CC(=O)NC1CCC(N=Cc2n[nH]c3cnn[c]c23)C1 + [H],110.0
C-C,[CH]=NC1CCC(NC(C)=O)C1 + [c]1n[nH]c2cnncc12,112.5